Computed enthalpies of homolysis of O=COCF (gas phase, 298.15 K, machine-learned potential, ±0.017 eV):

bond: radicals formed; enthalpy of homolysis (eV)
C-O: [CH]=O + [O]CF; 4.074
C-O: [O]C=O + [CH2]F; 4.152
C-F: [CH2]OC=O + [F]; 4.966
C-H: O=[C]OCF + [H]; 4.285
C-H: O=CO[CH]F + [H]; 4.407